Distorted molecules, computed positions (Å) and forces (eV/Å, ±0.009). Atoms in the order of the SMILES, hydrogens last

OC/C=C/[C@@H]1C[C@H]1CCl

Energy above the relaxed shape: 2.624 eV

O1: at (-3.525, -1.385, 1.351); force (-0.865, -0.437, -1.378)
C2: at (-2.720, -1.434, 0.132); force (-6.975, 15.340, 4.428)
C3: at (-1.679, -0.424, 0.344); force (4.095, -2.761, -0.769)
C4: at (-0.377, -0.841, 0.237); force (-0.883, 5.170, 0.896)
C5: at (0.832, 0.123, 0.381); force (-1.828, -4.057, 2.686)
C6: at (0.707, 1.598, 0.343); force (-1.557, -0.245, -0.516)
C7: at (1.365, 0.781, -0.727); force (1.017, 2.460, -5.803)
C8: at (2.920, 0.933, -0.946); force (-3.497, -0.359, -2.332)
Cl9: at (3.485, -0.558, -1.727); force (0.341, -0.271, -0.005)
H10: at (-3.054, -1.754, 2.068); force (0.946, -0.588, 0.965)
H11: at (-2.504, -2.223, -0.181); force (3.612, -12.275, -4.357)
H12: at (-3.496, -0.905, -0.577); force (1.387, -1.402, 0.781)
H13: at (-1.834, 0.556, 0.664); force (-0.931, 1.280, 0.293)
H14: at (-0.161, -1.791, -0.022); force (0.744, -3.051, -0.822)
H15: at (1.597, -0.309, 1.049); force (-0.424, 0.368, -0.130)
H16: at (1.356, 2.085, 0.990); force (0.751, 1.106, 1.046)
H17: at (-0.303, 2.021, 0.181); force (1.001, -0.191, 0.011)
H18: at (0.740, 0.792, -1.778); force (1.756, -0.340, 2.716)
H19: at (3.066, 1.731, -1.681); force (0.228, -0.084, 0.457)
H20: at (3.433, 1.071, -0.063); force (1.083, 0.338, 1.836)

C[C@@H](Cl)Br

Energy above the relaxed shape: 0.152 eV

C1: at (-0.419, 0.465, -0.537); force (-2.214, 1.223, -0.311)
C2: at (0.502, -0.293, 0.332); force (-0.142, 0.129, 0.597)
Cl3: at (0.314, 0.094, 2.039); force (-0.380, 0.259, 0.560)
Br4: at (0.238, -2.145, 0.070); force (0.005, -1.028, -0.198)
H5: at (-0.356, 1.566, -0.395); force (0.290, -0.700, -0.007)
H6: at (-1.492, 0.208, -0.314); force (1.063, 0.100, -0.001)
H7: at (-0.298, 0.239, -1.593); force (0.361, -0.069, 0.028)
H8: at (1.525, -0.086, 0.188); force (1.018, 0.085, -0.668)

CC(=O)OCC(=O)/C=C(/O)Cl

Energy above the relaxed shape: 7.573 eV

C1: at (3.319, 1.153, -0.458); force (3.894, 8.196, 1.409)
C2: at (2.287, 0.302, -0.070); force (-0.795, -2.152, 4.353)
O3: at (2.134, -0.132, 1.099); force (0.073, 0.713, -2.731)
O4: at (1.530, 0.067, -1.072); force (-2.915, -2.761, -2.477)
C5: at (0.449, -0.903, -0.835); force (-3.586, 8.476, -4.902)
C6: at (-0.829, 0.151, -0.046); force (2.207, -15.220, -3.579)
O7: at (-0.752, 1.204, 0.222); force (1.137, 11.543, 2.260)
C8: at (-1.805, -0.878, 0.365); force (-2.266, 12.976, 3.270)
C9: at (-2.986, -0.246, 0.723); force (-2.154, -3.454, 3.423)
O10: at (-4.113, -1.053, 1.297); force (17.360, -11.127, -4.487)
Cl11: at (-3.379, 1.289, 1.250); force (0.500, 1.641, -0.397)
H12: at (2.740, 2.426, -0.715); force (1.396, -3.737, 0.911)
H13: at (3.944, 1.145, -1.393); force (-0.865, -0.936, 1.100)
H14: at (3.970, 1.431, 0.570); force (-1.459, -0.854, -3.121)
H15: at (0.664, -1.515, -0.153); force (1.870, -5.029, 5.199)
H16: at (-0.055, -1.291, -1.767); force (1.276, 0.535, 0.853)
H17: at (-2.032, -1.710, 0.101); force (-1.093, -10.451, -3.313)
H18: at (-4.721, -0.580, 1.393); force (-14.582, 11.643, 2.231)

C=C[C@@H](OC(=O)CBr)C1CC1

Energy above the relaxed shape: 1.518 eV

C1: at (-0.128, 2.140, -1.920); force (-5.323, 4.105, -2.877)
C2: at (0.726, 1.414, -1.346); force (4.430, -2.727, 3.280)
C3: at (0.522, 0.465, -0.140); force (-2.831, -0.117, -4.630)
O4: at (-0.932, 0.516, 0.065); force (0.089, 0.182, 2.135)
C5: at (-1.307, 0.404, 1.358); force (4.838, -0.757, 2.496)
O6: at (-0.474, 0.319, 2.351); force (-3.482, 0.544, -4.008)
C7: at (-2.745, 0.287, 1.507); force (-0.545, -1.675, 2.746)
Br8: at (-3.299, -1.592, 1.130); force (0.281, 0.821, 0.141)
C9: at (0.804, -0.932, -0.570); force (0.649, -1.462, -1.719)
C10: at (1.214, -1.903, 0.493); force (-1.326, -0.828, 1.883)
C11: at (2.289, -1.338, -0.341); force (-2.272, -2.403, -2.167)
H12: at (0.114, 2.816, -2.805); force (-0.139, -1.066, 1.382)
H13: at (-1.238, 2.227, -1.584); force (2.128, -0.452, -0.634)
H14: at (1.791, 1.492, -1.612); force (-0.500, -0.249, -0.182)
H15: at (1.041, 0.746, 0.697); force (1.115, 0.670, 2.085)
H16: at (-3.035, 0.504, 2.552); force (0.244, -0.376, -0.636)
H17: at (-3.287, 0.884, 0.883); force (-1.270, 1.367, -1.874)
H18: at (0.267, -1.382, -1.549); force (1.294, 1.452, 2.471)
H19: at (1.079, -1.569, 1.549); force (0.323, -0.085, -1.013)
H20: at (0.871, -2.953, 0.404); force (0.576, 0.776, -0.275)
H21: at (2.947, -0.661, 0.009); force (1.807, 2.223, 1.345)
H22: at (2.717, -1.993, -1.091); force (-0.085, 0.058, 0.052)